Bond strengths of CC(CCCO)C(=O)N=[N+]=[N-] (calculated, gas phase, 298.15 K, ±0.5 kcal/mol)

| bond | radicals formed | bond dissociation enthalpy (kcal/mol) |
| --- | --- | --- |
| C-N | CC([C]=O)CCCO + [N]=[N+]=[N-] | 78.4 |
| C-C | methyl radical, [CH3] + [N-]=[N+]=NC(=O)[CH]CCCO | 79.1 |
| C-C | C[CH]C(=O)N=[N+]=[N-] + [CH2]CCO | 81.2 |
| C-C | [CH2]CC(C)C(=O)N=[N+]=[N-] + [CH2]O | 86.8 |
| C-H | C[C](CCCO)C(=O)N=[N+]=[N-] + hydrogen atom, [H] | 88.2 |
| C-C | C[CH]CCCO + [N-]=[N+]=N[C]=O | 89.3 |
| C-C | [CH2]C(C)C(=O)N=[N+]=[N-] + [CH2]CO | 90.3 |
| C-O | [CH2]CCC(C)C(=O)N=[N+]=[N-] + hydroxyl radical, [OH] | 94.6 |
| C-H | CC(CC[CH]O)C(=O)N=[N+]=[N-] + hydrogen atom, [H] | 95.2 |
| C-H | CC([CH]CCO)C(=O)N=[N+]=[N-] + hydrogen atom, [H] | 97.8 |
| C-H | CC(C[CH]CO)C(=O)N=[N+]=[N-] + hydrogen atom, [H] | 99.3 |
| C-H | [CH2]C(CCCO)C(=O)N=[N+]=[N-] + hydrogen atom, [H] | 102.4 |
| O-H | CC(CCC[O])C(=O)N=[N+]=[N-] + hydrogen atom, [H] | 105.2 |